## Conformers of CC(C)(C)[C@@H]1C[C@H](Nc2ncccn2)[C@@H]2CC[C@@H]21, computed (isolated molecules, atoms numbered as in the SMILES, hydrogens last, ±0.004 eV)

conformer	shape	energy above the lowest (eV)
1	C1-C2-C5-C6 -57°; C6-C7-N8-C9 173°; C7-N8-C9-N10 170°	0.000
2	C1-C2-C5-C6 60°; C6-C7-N8-C9 75°; C7-N8-C9-N10 -175°	0.022
3	C1-C2-C5-C6 -177°; C6-C7-N8-C9 79°; C7-N8-C9-N10 -179°	0.023